## Calculated acidities of C#Cc1cc(C=O)ccn1 (isolated molecules, 298.15 K, ±0.5 kcal/mol)

ion formed: atom; deprotonation enthalpy (kcal/mol)
- [C-]#Cc1cc(C=O)ccn1: C; 362.0